Computed proton affinities (gas phase, 298.15 K, ±0.6 kcal/mol)

CC(=O)C1CCC(F)CC1:

ion formed	atom	proton affinity (kcal/mol)
CC(=[OH+])C1CCC(F)CC1	O	200.3

CC(=O)C1CCC(c2ccccc2)CC1:

ion formed	atom	proton affinity (kcal/mol)
CC(=[OH+])C1CCC(c2ccccc2)CC1	O	203.4